Computed conformers of CC(=O)[C@@H]1C[C@@H](OC(F)(F)F)[C@@H](N(C)C)[C@](F)(C(N)=O)C1 (gas phase, atoms numbered as in the SMILES, hydrogens last, ±0.4 kJ/mol)

{"conformer": "1", "shape": "C1-C2-C4-C5 -59°; C5-C6-O7-C8 -102°; C6-O7-C8-F9 58°; C6-C12-N13-C14 -140°; C12-C16-C18-N19 124°; C2 on C4 equatorial; O7 on C6 axial; N13 on C12 equatorial; F17 on C16 axial; C18 on C16 equatorial", "delta_e_kj_per_mol": 0.00}
{"conformer": "2", "shape": "C1-C2-C4-C5 -174°; C5-C6-O7-C8 -78°; C6-O7-C8-F9 76°; C6-C12-N13-C14 86°; C12-C16-C18-N19 121°; C2 on C4 equatorial; O7 on C6 axial; N13 on C12 equatorial; F17 on C16 axial; C18 on C16 equatorial", "delta_e_kj_per_mol": 3.52}
{"conformer": "3", "shape": "C1-C2-C4-C5 38°; C5-C6-O7-C8 -94°; C6-O7-C8-F9 62°; C6-C12-N13-C14 54°; C12-C16-C18-N19 123°; C2 on C4 equatorial; O7 on C6 axial; N13 on C12 equatorial; F17 on C16 axial; C18 on C16 equatorial", "delta_e_kj_per_mol": 3.57}
{"conformer": "4", "shape": "C1-C2-C4-C5 -66°; C5-C6-O7-C8 -106°; C6-O7-C8-F9 -61°; C6-C12-N13-C14 148°; C12-C16-C18-N19 142°; C2 on C4 equatorial; O7 on C6 axial; N13 on C12 equatorial; F17 on C16 axial; C18 on C16 equatorial", "delta_e_kj_per_mol": 8.94}
{"conformer": "5", "shape": "C1-C2-C4-C5 -168°; C5-C6-O7-C8 -96°; C6-O7-C8-F9 180°; C6-C12-N13-C14 -62°; C12-C16-C18-N19 7°; C2 on C4 equatorial; O7 on C6 axial; N13 on C12 equatorial; F17 on C16 axial; C18 on C16 equatorial; hydrogen bond N19-H···N13 1.92 Å", "delta_e_kj_per_mol": 10.14}